## Geometry of COC(=O)NC[P@](C)n1c(SC)nnc1S[C@@H](C)NO, C9H18N5O3PS2, computed (isolated molecules, Å, at the energy minimum)

38
COC(=O)NC[P@](C)n1c(SC)nnc1S[C@@H](C)NO C9H18N5O3PS2
P 1.1175 -0.1132 1.4055
C 1.8761 2.7759 -0.9924
H 1.2828 0.2505 3.7478
H 2.1180 3.6538 0.8040
H 0.9721 4.7227 -0.9466
H -1.1820 -3.8609 -2.6792
H 0.4477 1.5846 2.9527
H -0.2344 -2.1522 1.7810
H -4.4662 -1.5451 1.6408
H 3.1315 1.2489 0.9508
C 0.0548 0.7381 -1.0018
C -1.5362 0.1499 0.3416
N 2.0562 2.7046 0.4492
N 1.0509 -2.5272 0.2093
C -0.5678 -2.9905 -2.8921
O 0.4666 -2.8577 -1.9088
H 2.8003 3.0894 -1.4870
H -0.1860 3.3864 -0.8285
S -2.4319 -0.3881 1.7367
C 0.0090 -2.7128 -0.6553
H 0.5644 3.7623 -2.3774
O 3.3481 2.1663 0.7286
C 0.7341 3.7198 -1.3051
N -0.1679 0.3151 0.3044
O -1.1577 -2.7592 -0.3388
N -1.0664 0.8090 -1.6688
H -0.0502 -3.1073 -3.8369
C 0.7952 -1.9330 1.5052
H -4.3461 -0.3893 0.2864
H -3.4426 -1.9305 0.2253
S 1.6193 1.1003 -1.6766
C 0.5164 0.4994 3.0122
N -2.0827 0.4423 -0.8111
H -1.1879 -2.0975 -2.9018
H 1.9374 -2.3396 -0.2301
C -3.8202 -1.1394 0.8661
H -0.4340 0.0819 3.3329
H 1.4619 -2.3575 2.2578

Rotational constants (GHz): 0.355, 0.232, 0.211